## Bonds broken and formed, calculated (isolated molecules, 298.15 K, bond dissociation enthalpies in kJ/mol, from a machine-learned potential, ±3 kJ/mol)

CC(=O)Oc1c[nH]c2cc(N)ccc12 + hydrogen chloride, Cl -> acetyl chloride, CC(=O)Cl + Nc1ccc2c(O)c[nH]c2c1: ΔH 46.3 kJ/mol
  broken: C-O in CC(=O)Oc1c[nH]c2cc(N)ccc12 275.0, Cl-H in hydrogen chloride, Cl 431.1
  formed: C-Cl in acetyl chloride, CC(=O)Cl 352.4, O-H in Nc1ccc2c(O)c[nH]c2c1 307.4

CC(=O)Oc1c[nH]c2cc([N+](=O)[O-])ccc12 + water, O -> methanol, CO + O=COc1c[nH]c2cc([N+](=O)[O-])ccc12: ΔH 93.9 kJ/mol
  broken: C-C in CC(=O)Oc1c[nH]c2cc([N+](=O)[O-])ccc12 401.2, O-H in water, O 496.4
  formed: C-O in methanol, CO 384.1, C-H in O=COc1c[nH]c2cc([N+](=O)[O-])ccc12 419.6

CC(=O)Oc1ccc2c(C(=O)O)c[nH]c2c1 + hydrogen peroxide, OO -> O=C(O)O + CC(=O)Oc1ccc2c(O)c[nH]c2c1: ΔH -238.4 kJ/mol
  broken: C-C in CC(=O)Oc1ccc2c(C(=O)O)c[nH]c2c1 489.0, O-O in hydrogen peroxide, OO 209.5
  formed: C-O in O=C(O)O 465.2, C-O in CC(=O)Oc1ccc2c(O)c[nH]c2c1 471.7